# Calculated binding of pairs of molecules (isolated molecules, best geometry found, against the relaxed molecules far apart, from a machine-learned potential, ±0.1 kcal/mol)

pair	energy gained on contact (kcal/mol)
C=C[C@@H](O)CCl with CSC	5.0
N=CBr with CCl	3.3
CSC[P@@H]SC with C#C	2.6